## Reaction energies (calculated, gas phase, 298.15 K, ±0.03 eV)

reaction,type,ΔH (eV)
O=[N+]([O-])c1c(S)ccc2ccc(Cl)nc12 + O -> Sc1ccc2ccc(Cl)nc2c1 + O[N+](=O)[O-],reverse of the nitration of the aromatic ring with nitric acid,0.991
Sc1cc2nc(Cl)ccc2cc1Cl + Cl -> Sc1ccc2ccc(Cl)nc2c1 + ClCl,reverse of the chlorination of the aromatic ring,1.224
O=[N+]([O-])c1cc(S)cc2nc(Cl)ccc12 + O -> Sc1ccc2ccc(Cl)nc2c1 + O[N+](=O)[O-],reverse of the nitration of the aromatic ring with nitric acid,1.103
Sc1cc(Cl)c2ccc(Cl)nc2c1 + Cl -> Sc1ccc2ccc(Cl)nc2c1 + ClCl,reverse of the chlorination of the aromatic ring,1.240
COc1cc(Cl)c(C#N)cn1 + Cl -> COc1ccc(C#N)cn1 + ClCl,reverse of the chlorination of the aromatic ring,1.181
C#N + COc1ccc(C)cn1 -> COc1ccc(C#N)cn1 + C,reverse of the exchange of groups with methane,-0.382
COc1cc([N+](=O)[O-])c(C#N)cn1 + O -> COc1ccc(C#N)cn1 + O[N+](=O)[O-],reverse of the nitration of the aromatic ring with nitric acid,0.941
COc1ccc(C(N)=O)cn1 -> COc1ccc(C#N)cn1 + O,reverse of the addition of water to the C≡N bond,0.784
COc1ccc(C(Cl)CC(Cl)C(C)=O)cc1 + Cl -> COc1ccc(CCC(Cl)C(C)=O)cc1 + ClCl,reverse of the chlorination of a saturated carbon,1.289
COc1ccc(CCC(Cl)C(C)(O)O)cc1 -> COc1ccc(CCC(Cl)C(C)=O)cc1 + O,reverse of the hydration of the carbonyl group,0.325
COc1ccc(CCC(Cl)C(C)=O)cc1[N+](=O)[O-] + O -> COc1ccc(CCC(Cl)C(C)=O)cc1 + O[N+](=O)[O-],reverse of the nitration of the aromatic ring with nitric acid,1.081
COc1ccc(CCC(Cl)C(C)(O)OC)cc1 -> COc1ccc(CCC(Cl)C(C)=O)cc1 + CO,reverse of the addition of methanol to the carbonyl group,0.422
O=S(=O)(NC(F)Cl)c1cccc(O)c1 + Cl -> O=S(=O)(NCF)c1cccc(O)c1 + ClCl,reverse of the chlorination of a saturated carbon,1.200
O=S(=O)(NCF)c1cccc(O)c1Cl + Cl -> O=S(=O)(NCF)c1cccc(O)c1 + ClCl,reverse of the chlorination of the aromatic ring,1.197
O=S(=O)(NCF)c1ccc(Cl)c(O)c1 + Cl -> O=S(=O)(NCF)c1cccc(O)c1 + ClCl,reverse of the chlorination of the aromatic ring,1.288
O=[N+]([O-])c1ccc(O)cc1S(=O)(=O)NCF + O -> O=S(=O)(NCF)c1cccc(O)c1 + O[N+](=O)[O-],reverse of the nitration of the aromatic ring with nitric acid,1.106